Isomers, calculated (isolated molecules, 298.15 K)

C17H32O (±1.2 kJ/mol)

| isomer | ΔH relative to the lowest isomer listed (kJ/mol) |
| --- | --- |
| CC(C)(C)[C@@]12CCCCC[C@H]1[C@H](CCO)CCC2 | 15 |
| CC(C)(C)[C@@]12CCCCC[C@H]1[C@@H](CCO)CCC2 | 41 |
| CC(C)(C)[C@@]12CCCCC[C@@H]1[C@H](CCO)CCC2 | 4 |
| CC(C)(C)[C@@]12CCCCC[C@@H]1[C@@H](CCO)CCC2 | 0 |

C11H10FNO3 (±1.1 kJ/mol)

| isomer | ΔH relative to the lowest isomer listed (kJ/mol) |
| --- | --- |
| CC(=O)O[C@@H]1C(=O)N[C@@H]1c1ccc(F)cc1 | 0 |
| CC(=O)O[C@@H]1C(=O)N[C@H]1c1ccc(F)cc1 | 4 |

C6H9ClO2 (±0.8 kJ/mol)

| isomer | ΔH relative to the lowest isomer listed (kJ/mol) |
| --- | --- |
| CC(=O)O[C@@H]1CC[C@H]1Cl | 0 |
| CC(=O)O[C@@H]1CC[C@@H]1Cl | 13 |

C5H9BrNP (±0.8 kJ/mol)

| isomer | ΔH relative to the lowest isomer listed (kJ/mol) |
| --- | --- |
| CP(C)/N=C/C=C\Br | 2 |
| CP(C)/N=C/C=C/Br | 0 |
| CP(C)/N=C\C=C/Br | 10 |
| CP(C)/N=C\C=C\Br | 8 |

C10H14O3 (±2 kJ/mol)

| isomer | ΔH relative to the lowest isomer listed (kJ/mol) |
| --- | --- |
| COC(=O)C/C=C/C(=O)CC1CC1 | 119 |
| O=CC[C@@H](CCO)Cc1ccco1 | 96 |
| C=C[C@@H](OC(=O)C[C@H]1CO1)C(=C)C | 199 |
| C=C[C@@H](C#CC)OC(=O)CCOC | 248 |
| C=CO[C@@H](/C=C\CC(C)=O)[C@H]1CO1 | 270 |
| O=C(O)[C@@H]1C[C@H](C2CC2)CCC1=O | 0 |

C5H7NO3S (±0.8 kJ/mol)

| isomer | ΔH relative to the lowest isomer listed (kJ/mol) |
| --- | --- |
| CS/C=C/[C@@H](C=O)[N+](=O)[O-] | 3 |
| CS/C=C\[C@@H](C=O)[N+](=O)[O-] | 0 |

C15H14S (±1.1 kJ/mol)

| isomer | ΔH relative to the lowest isomer listed (kJ/mol) |
| --- | --- |
| C=C(/C=C/c1ccc(C)cc1)c1cccs1 | 0 |
| C=C(/C=C\c1ccc(C)cc1)c1cccs1 | 11 |

C15H21N3O2S (±1.3 kJ/mol)

| isomer | ΔH relative to the lowest isomer listed (kJ/mol) |
| --- | --- |
| CNc1cnnc(C(=O)[C@@]2(OC)CC[C@@H]3CCS[C@H]3C2)c1 | 5 |
| CNc1cnnc(C(=O)[C@@]2(OC)CC[C@@H]3CCS[C@@H]3C2)c1 | 11 |
| CNc1cnnc(C(=O)[C@@]2(OC)CC[C@H]3CCS[C@H]3C2)c1 | 0 |
| CNc1cnnc(C(=O)[C@@]2(OC)CC[C@H]3CCS[C@@H]3C2)c1 | 11 |